## Conformers (calculated, gas phase, atoms numbered as in the SMILES, hydrogens last, ±0.4 kJ/mol)

### O=[N+]([O-])c1ccc(CC(=S)OCC(F)(F)F)cc1

| conformer | shape | ΔE (kJ/mol) |
| --- | --- | --- |
| 1 | O1-N2-C4-C5 179°; C6-C7-C8-C9 85°; C7-C8-C9-S10 101°; C8-C9-O11-C12 175°; C9-O11-C12-C13 -178° | 0.0 |
| 2 | O1-N2-C4-C5 0°; C6-C7-C8-C9 96°; C7-C8-C9-S10 -100°; C8-C9-O11-C12 -176°; C9-O11-C12-C13 179° | 0.0 |
| 3 | O1-N2-C4-C5 180°; C6-C7-C8-C9 -86°; C7-C8-C9-S10 105°; C8-C9-O11-C12 176°; C9-O11-C12-C13 -177° | 0.2 |
| 4 | O1-N2-C4-C5 179°; C6-C7-C8-C9 82°; C7-C8-C9-S10 97°; C8-C9-O11-C12 170°; C9-O11-C12-C13 -104° | 4.3 |

### O=[N+]([O-])c1ccc(CC(=S)OCCl)cc1

| conformer | shape | ΔE (kJ/mol) |
| --- | --- | --- |
| 1 | O1-N2-C4-C5 0°; C6-C7-C8-C9 94°; C7-C8-C9-S10 98°; C8-C9-O11-C12 172°; C9-O11-C12-Cl13 -83° | 0.0 |
| 2 | O1-N2-C4-C5 0°; C6-C7-C8-C9 -84°; C7-C8-C9-S10 -93°; C8-C9-O11-C12 -172°; C9-O11-C12-Cl13 83° | 0.2 |
| 3 | O1-N2-C4-C5 1°; C6-C7-C8-C9 -91°; C7-C8-C9-S10 -104°; C8-C9-O11-C12 -179°; C9-O11-C12-Cl13 -84° | 0.6 |
| 4 | O1-N2-C4-C5 179°; C6-C7-C8-C9 86°; C7-C8-C9-S10 100°; C8-C9-O11-C12 176°; C9-O11-C12-Cl13 -178° | 3.3 |
| 5 | O1-N2-C4-C5 1°; C6-C7-C8-C9 -81°; C7-C8-C9-S10 -99°; C8-C9-O11-C12 -176°; C9-O11-C12-Cl13 178° | 3.4 |

### O=[N+]([O-])c1ccc(COC(=S)CBr)cc1

| conformer | shape | ΔE (kJ/mol) |
| --- | --- | --- |
| 1 | O1-N2-C4-C5 -2°; C6-C7-C8-O9 -40°; C7-C8-O9-C10 -76°; C8-O9-C10-S11 -6°; O9-C10-C12-Br13 -71° | 0.0 |
| 2 | O1-N2-C4-C5 -178°; C6-C7-C8-O9 -137°; C7-C8-O9-C10 -171°; C8-O9-C10-S11 -4°; O9-C10-C12-Br13 -66° | 2.0 |
| 3 | O1-N2-C4-C5 -178°; C6-C7-C8-O9 68°; C7-C8-O9-C10 -177°; C8-O9-C10-S11 -4°; O9-C10-C12-Br13 -73° | 2.9 |
| 4 | O1-N2-C4-C5 -2°; C6-C7-C8-O9 128°; C7-C8-O9-C10 -81°; C8-O9-C10-S11 0°; O9-C10-C12-Br13 73° | 3.5 |

### OB(O)CC(=S)OCBr

| conformer | shape | ΔE (kJ/mol) |
| --- | --- | --- |
| 1 | H10-O1-B2-O3 1°; O1-B2-O3-H11 -179°; O1-B2-C4-C5 -146°; B2-C4-C5-S6 -65°; C4-C5-O7-C8 -176° | 0.0 |
| 2 | H10-O1-B2-O3 0°; O1-B2-O3-H11 -179°; O1-B2-C4-C5 -167°; B2-C4-C5-S6 102°; C4-C5-O7-C8 171° | 2.1 |
| 3 | H10-O1-B2-O3 -179°; O1-B2-O3-H11 1°; O1-B2-C4-C5 36°; B2-C4-C5-S6 -59°; C4-C5-O7-C8 -178° | 5.3 |
| 4 | H10-O1-B2-O3 0°; O1-B2-O3-H11 -177°; O1-B2-C4-C5 -151°; B2-C4-C5-S6 -70°; C4-C5-O7-C8 -6° | 28.0 |